## Bond strengths (computed, gas phase, 298.15 K, ±0.018 eV)

### C=CCCCCP(=O)(OC)OC

bond: radicals formed | bond dissociation enthalpy (eV)
C-C: vinyl radical, [CH]=C + [CH2]CCCP(=O)(OC)OC | 4.360
C-C: allyl radical, [CH2]C=C + [CH2]CCP(=O)(OC)OC | 3.248
C-C: [CH2]CC=C + [CH2]CP(=O)(OC)OC | 3.852
C-C: [CH2]CCC=C + [CH2]P(=O)(OC)OC | 3.898
C-P: [CH2]CCCC=C + CO[P](=O)OC | 3.981
O-P: C=CCCCC[P](=O)OC + methoxy radical, C[O] | 4.744
C-O: C=CCCCCP([O])(=O)OC + methyl radical, [CH3] | 3.882
C-H: [CH]=CCCCCP(=O)(OC)OC + hydrogen atom, [H] | 4.839
C-H: C=[C]CCCCP(=O)(OC)OC + hydrogen atom, [H] | 4.679
C-H: C=C[CH]CCCP(=O)(OC)OC + hydrogen atom, [H] | 3.684
C-H: C=CC[CH]CCP(=O)(OC)OC + hydrogen atom, [H] | 4.311
C-H: C=CCC[CH]CP(=O)(OC)OC + hydrogen atom, [H] | 4.259
C-H: C=CCCC[CH]P(=O)(OC)OC + hydrogen atom, [H] | 4.299
C-H: [CH2]OP(=O)(CCCCC=C)OC + hydrogen atom, [H] | 4.266

### CC(O)C(N)=O

C-C: methyl radical, [CH3] + NC(=O)[CH]O | 3.315
C-O: C[CH]C(N)=O + hydroxyl radical, [OH] | 3.939
C-C: C[CH]O + N[C]=O | 3.678
C-N: CC(O)[C]=O + amino radical, [NH2] | 4.364
C-H: [CH2]C(O)C(N)=O + hydrogen atom, [H] | 4.436
C-H: C[C](O)C(N)=O + hydrogen atom, [H] | 3.612
O-H: CC([O])C(N)=O + hydrogen atom, [H] | 4.587
N-H: CC(O)C([NH])=O + hydrogen atom, [H] | 4.893

### CCCC(=O)O

C-C: methyl radical, [CH3] + [CH2]CC(=O)O | 3.893
C-C: ethyl radical, [CH2]C + [CH2]C(=O)O | 3.714
C-C: [CH2]CC + O=[C]O | 4.039
C-O: CCC[C]=O + hydroxyl radical, [OH] | 4.744
C-H: [CH2]CCC(=O)O + hydrogen atom, [H] | 4.405
C-H: C[CH]CC(=O)O + hydrogen atom, [H] | 4.296
C-H: CC[CH]C(=O)O + hydrogen atom, [H] | 4.085
O-H: CCCC([O])=O + hydrogen atom, [H] | 4.749